## Interaction energies (calculated, gas phase, molecules kept rigid in the shapes that they have in contact, zero with the same shapes far apart, ±0.004 eV)

### COCC=O and methylamine, CN, O···N

distance (Å),energy (eV)
2.74,-0.106
2.94,-0.185
3.14,-0.202
3.34,-0.192
3.54,-0.171
3.84,-0.135
4.14,-0.104
4.64,-0.066
5.14,-0.042
6.14,-0.020
7.14,-0.011
9.14,-0.005

### urea, NC(N)=O and methyl formate, COC=O, H···O

distance (Å),energy (eV)
1.60,-0.134
1.80,-0.305
2.00,-0.341
2.20,-0.321
2.40,-0.280
2.70,-0.216
3.00,-0.163
3.50,-0.103
4.00,-0.068
5.00,-0.033
6.00,-0.019
8.00,-0.008

### O[C@@H](Cl)[C@@H]1CO1 and pyridine, c1ccncc1, Cl···C

distance (Å),energy (eV)
3.35,-0.123
3.55,-0.210
3.75,-0.230
3.95,-0.218
4.15,-0.195
4.45,-0.155
4.75,-0.121
5.25,-0.079
5.75,-0.053
6.75,-0.027
7.75,-0.016
9.75,-0.007